Distorted molecules: calculated positions (Å) and forces (eV/Å, ±0.009); atoms in the order of the SMILES, hydrogens last

**CC(C)(C)[C@H]1C[C@@H]1CF**

Energy above the relaxed shape: 2.320 eV

atom x y z Fx Fy Fz
C1 -1.792 1.185 -0.801 0.182 0.043 0.325
C2 -0.668 0.149 -0.760 -1.809 -1.858 -1.588
C3 -1.281 -1.248 -0.734 -0.857 -0.469 -1.028
C4 0.200 0.289 -2.011 0.183 0.008 0.301
C5 0.068 0.146 0.465 4.031 11.122 -1.874
C6 -0.117 -0.036 1.839 -1.729 -2.066 2.434
C7 1.081 -0.581 1.107 1.044 -3.299 0.665
C8 2.444 -0.160 1.533 0.144 0.343 -0.375
F9 2.871 -0.908 2.628 -0.223 0.037 -0.169
H10 -2.420 1.040 -1.681 0.063 -0.077 0.009
H11 -2.421 1.106 0.086 -0.009 0.012 -0.020
H12 -1.385 2.197 -0.839 0.046 -0.028 0.040
H13 -1.915 -1.396 0.140 -0.003 0.028 0.016
H14 -0.519 -2.027 -0.746 0.032 0.017 -0.003
H15 -1.905 -1.385 -1.618 -0.084 -0.209 0.004
H16 1.018 -0.431 -1.995 0.017 -0.004 -0.018
H17 -0.390 0.115 -2.912 -0.042 -0.014 0.092
H18 0.628 1.290 -2.075 0.015 0.011 0.062
H19 0.628 1.441 0.414 -1.270 -2.898 0.007
H20 0.068 0.637 2.664 -0.174 0.434 -0.468
H21 -0.954 -0.702 1.976 0.139 -0.550 0.892
H22 1.007 -1.600 0.752 0.345 -0.607 0.736
H23 2.447 0.888 1.835 -0.058 0.022 -0.038
H24 3.179 -0.309 0.743 0.019 0.001 -0.001

**C=C[C@H](CCl)O/C=C/C#N**

Energy above the relaxed shape: 0.283 eV

atom x y z Fx Fy Fz
C1 -1.888 1.157 0.621 0.019 0.013 -0.006
C2 -0.570 1.260 0.472 -0.030 -0.050 -0.072
C3 0.383 0.139 0.763 -0.335 0.372 -0.160
C4 1.189 0.446 2.006 -1.791 2.546 -0.765
Cl5 2.127 -0.823 2.437 2.581 -3.455 1.188
O6 1.333 -0.009 -0.294 0.019 -0.020 0.008
C7 0.945 -0.638 -1.410 -0.043 -0.006 0.033
C8 -0.274 -1.125 -1.695 0.021 0.023 0.019
C9 -0.488 -1.785 -2.938 -0.009 -0.030 -0.045
N10 -0.685 -2.324 -3.945 0.011 0.018 0.028
H11 -2.348 0.228 0.932 -0.004 -0.004 -0.001
H12 -2.542 1.996 0.437 -0.010 0.006 0.012
H13 -0.117 2.192 0.154 -0.001 -0.005 -0.003
H14 -0.155 -0.802 0.905 0.019 -0.004 0.019
H15 0.521 0.659 2.834 -0.221 0.302 -0.130
H16 1.844 1.296 1.832 -0.245 0.294 -0.102
H17 1.763 -0.729 -2.109 0.014 0.001 -0.020
H18 -1.121 -1.025 -1.036 0.009 -0.003 -0.005

**OC[C@H](CB(O)O)C1CC1**

Energy above the relaxed shape: 0.353 eV

atom x y z Fx Fy Fz
O1 2.083 1.402 -0.831 -2.292 2.327 1.708
C2 1.364 0.859 0.302 1.359 -2.089 -0.883
C3 0.493 -0.367 -0.120 0.102 1.412 1.265
C4 -0.277 -0.130 -1.389 -0.335 0.083 -1.682
B5 -1.027 1.251 -1.551 -1.389 -0.005 0.877
O6 -2.444 1.277 -1.451 2.238 -0.709 -0.259
O7 -0.358 2.428 -1.673 -0.737 0.171 -0.229
C8 -0.415 -0.657 1.040 -0.416 0.003 0.059
C9 0.110 -1.404 2.213 -1.256 -0.041 1.062
C10 -0.869 -2.076 1.286 -0.151 0.158 -0.257
H11 2.671 0.784 -1.140 2.018 -2.207 -0.991
H12 0.746 1.607 0.684 -0.995 1.430 0.275
H13 2.062 0.597 1.132 -0.355 -0.014 -0.705
H14 1.123 -1.214 -0.245 0.741 -0.812 -0.133
H15 -1.014 -0.929 -1.546 0.254 0.015 0.136
H16 0.417 -0.170 -2.261 -0.316 -0.121 0.498
H17 -2.731 2.169 -1.563 -0.415 0.873 -0.084
H18 0.593 2.320 -1.668 0.357 -0.182 0.045
H19 -1.140 0.124 1.261 0.037 -0.112 -0.091
H20 -0.263 -1.179 3.218 0.178 0.107 -0.519
H21 1.102 -1.749 2.212 1.116 -0.328 -0.163
H22 -1.895 -2.229 1.622 0.449 -0.028 -0.094
H23 -0.467 -2.817 0.600 -0.193 0.067 0.165

**CS(=O)(=O)CN(C=O)CBr**

Energy above the relaxed shape: 1.109 eV

atom x y z Fx Fy Fz
C1 0.747 1.596 1.517 -6.951 -0.057 -4.084
S2 0.619 -0.107 1.529 2.202 -1.845 0.400
O3 0.236 -0.522 2.832 -0.397 -0.291 1.020
O4 1.872 -0.598 0.985 -0.894 0.146 -0.057
C5 -0.730 -0.649 0.505 3.385 2.769 -2.934
N6 -0.419 -0.308 -0.910 0.327 -0.997 0.119
C7 -0.942 0.841 -1.523 0.484 -2.845 -1.604
O8 -1.653 1.602 -0.954 -0.460 1.361 0.573
C9 0.309 -1.307 -1.643 -0.277 -0.240 0.973
Br10 -0.847 -2.919 -2.103 0.470 0.725 0.175
H11 1.478 1.874 2.074 4.772 1.589 3.506
H12 -0.246 2.020 1.872 1.282 -0.423 -0.299
H13 0.848 1.872 0.467 0.289 0.299 0.182
H14 -0.819 -1.648 0.700 -0.433 -2.590 0.234
H15 -1.490 -0.054 0.779 -3.138 1.585 1.072
H16 -0.727 0.812 -2.666 -0.072 0.392 1.658
H17 1.149 -1.716 -1.055 -0.647 0.213 -0.256
H18 0.664 -0.921 -2.570 0.058 0.212 -0.679

**C=CN(C(N)=O)C(=O)O**

Energy above the relaxed shape: 1.274 eV

atom x y z Fx Fy Fz
C1 1.219 1.129 0.975 8.807 5.355 2.659
C2 1.249 0.078 0.322 -1.748 -5.014 -2.914
N3 -0.025 -0.502 0.048 -0.487 -1.050 -0.588
C4 -1.059 0.191 -0.577 0.047 -0.207 -0.007
N5 -0.809 1.462 -0.951 -0.027 0.062 -0.034
O6 -2.157 -0.325 -0.781 0.016 0.062 0.007
C7 -0.087 -1.907 0.315 -0.218 0.155 -0.110
O8 0.879 -2.461 0.758 0.113 -0.025 0.029
O9 -1.231 -2.497 0.052 -0.016 -0.071 0.026
H10 2.416 1.587 1.157 -3.459 -1.179 -0.459
H11 0.588 1.753 1.427 -3.108 1.592 1.326
H12 2.081 -0.508 -0.038 0.112 0.304 0.135
H13 -1.521 1.894 -1.508 -0.003 0.006 -0.020
H14 0.116 1.845 -0.927 -0.043 0.012 -0.054
H15 -1.857 -1.815 -0.303 0.013 0.000 0.005

**NC(=O)[C@H]1C(=O)N[C@@H]1C(N)=O**

Energy above the relaxed shape: 9.171 eV

atom x y z Fx Fy Fz
N1 2.608 0.077 -1.387 -12.002 -3.217 0.188
C2 1.178 0.654 -0.696 14.795 8.108 0.893
O3 1.453 1.844 -0.153 -3.157 -5.272 -2.041
C4 0.117 -0.129 -0.688 0.574 -4.078 6.101
C5 0.096 -1.623 -0.654 8.431 1.350 -12.299
O6 0.632 -2.378 -1.395 1.166 -2.327 -1.815
N7 -0.566 -1.672 0.289 -11.503 -6.410 15.921
C8 -0.563 -0.317 0.722 -0.335 1.099 0.955
C9 -2.032 0.390 0.886 0.527 -11.134 1.303
N10 -1.722 1.541 1.059 0.430 16.196 0.846
O11 -2.999 -0.349 1.193 1.107 2.016 -1.342
H12 2.314 -0.857 -1.756 1.722 1.117 0.363
H13 3.406 0.495 -1.237 4.764 2.425 0.950
H14 -0.468 0.291 -1.264 -6.568 3.337 -5.917
H15 -1.058 -2.666 0.819 2.067 4.052 -2.091
H16 0.170 -0.095 1.642 -1.801 -0.443 -1.995
H17 -2.600 2.434 1.281 3.239 -3.830 -0.773
H18 -0.709 2.134 0.781 -3.455 -2.989 0.751